Proton affinities of FCC1=CCCC1OC(F)(F)F (calculated, isolated molecules, 298.15 K, ±2 kJ/mol)

{"ion_formed": "FCC1=CCCC1[OH+]C(F)(F)F", "atom": "O", "proton_affinity_kj_per_mol": 763.7}